# Reaction enthalpies from bond strengths (calculated, gas phase, 298.15 K, bond dissociation enthalpies in kJ/mol, ±2 kJ/mol)

NCC=CC(=O)CCN + chloromethane, CCl -> CC(=O)C=CCN + NCCCl: ΔH -7 kJ/mol
  broken: C-C in NCC=CC(=O)CCN 355, C-Cl in chloromethane, CCl 350
  formed: C-C in CC(=O)C=CCN 352, C-Cl in NCCCl 360

NCC=CC(=O)CF + hydrogen sulfide, S -> O=C(S)CF + C=CCN: ΔH 10 kJ/mol
  broken: C-C in NCC=CC(=O)CF 411, S-H in hydrogen sulfide, S 380
  formed: C-S in O=C(S)CF 315, C-H in C=CCN 466

NCC=CC(=O)CN + hydrogen peroxide, OO -> glycine, NCC(=O)O + NCC=CO: ΔH -317 kJ/mol
  broken: C-C in NCC=CC(=O)CN 404, O-O in hydrogen peroxide, OO 210
  formed: C-O in glycine, NCC(=O)O 455, C-O in NCC=CO 476